Reaction enthalpies from bond strengths (computed, isolated molecules, 298.15 K, bond dissociation enthalpies in kJ/mol, machine-learned potential, ±1.9 kJ/mol):

O=CCC=CCBr + C (methane) → CC(=O)CC=CCBr + [H][H] (hydrogen)
Broken: C-H in O=CCC=CCBr 373.7, C-H in C (methane) 438.0
Formed: C-C in CC(=O)CC=CCBr 354.6, H-H in [H][H] (hydrogen) 435.4
ΔH = 811.7 - 790.0 = 21.7 kJ/mol